Computed conformers (isolated molecules, atoms numbered as in the SMILES, hydrogens last, ±0.1 kcal/mol)

C[C@@H]1C[C@H](C(N)=O)Cc2ncnnc21:

| conformer | shape | energy above the lowest (kcal/mol) |
| --- | --- | --- |
| 1 | C3-C4-C5-N6 107°; C4-C5-N6-H22 5° | 0.00 |
| 2 | C3-C4-C5-N6 -15°; C4-C5-N6-H22 9° | 1.55 |
| 3 | C3-C4-C5-N6 81°; C4-C5-N6-H22 3° | 3.25 |
| 4 | C3-C4-C5-N6 80°; C4-C5-N6-H22 -3° | 3.81 |

C[C@@H]1C[C@@H]([C@@H](O)C(C)(C)C[Si](C)(C)C)CCS1:

| conformer | shape | energy above the lowest (kcal/mol) |
| --- | --- | --- |
| 1 | C3-C4-C5-O6 93°; C4-C5-O6-H26 -162°; C4-C5-C7-C8 -57°; C5-C7-C10-Si11 164°; C7-C10-Si11-C12 -78°; C1 on C2 axial; C5 on C4 equatorial | 0.00 |
| 2 | C3-C4-C5-O6 93°; C4-C5-O6-H26 -60°; C4-C5-C7-C8 63°; C5-C7-C10-Si11 -52°; C7-C10-Si11-C12 72°; C1 on C2 axial; C5 on C4 equatorial | 0.05 |
| 3 | C3-C4-C5-O6 64°; C4-C5-O6-H26 -59°; C4-C5-C7-C8 37°; C5-C7-C10-Si11 52°; C7-C10-Si11-C12 49°; C1 on C2 axial; C5 on C4 equatorial | 0.07 |
| 4 | C3-C4-C5-O6 61°; C4-C5-O6-H26 -66°; C4-C5-C7-C8 158°; C5-C7-C10-Si11 163°; C7-C10-Si11-C12 -73°; C1 on C2 axial; C5 on C4 equatorial | 0.71 |
| 5 | C3-C4-C5-O6 88°; C4-C5-O6-H26 -158°; C4-C5-C7-C8 65°; C5-C7-C10-Si11 -74°; C7-C10-Si11-C12 68°; C1 on C2 axial; C5 on C4 equatorial | 1.62 |

C[C@@H]1C[C@@H]([C@H](O)C(C)(C)C[Si](C)(C)C)CCS1:

| conformer | shape | energy above the lowest (kcal/mol) |
| --- | --- | --- |
| 1 | C3-C4-C5-O6 -6°; C4-C5-O6-H26 -71°; C4-C5-C7-C8 -172°; C5-C7-C10-Si11 -164°; C7-C10-Si11-C12 75°; C1 on C2 equatorial; C5 on C4 axial | 0.00 |
| 2 | C3-C4-C5-O6 -17°; C4-C5-O6-H26 69°; C4-C5-C7-C8 -51°; C5-C7-C10-Si11 -165°; C7-C10-Si11-C12 -47°; C1 on C2 equatorial; C5 on C4 axial | 1.08 |
| 3 | C3-C4-C5-O6 68°; C4-C5-O6-H26 171°; C4-C5-C7-C8 -40°; C5-C7-C10-Si11 -167°; C7-C10-Si11-C12 -47°; C1 on C2 equatorial; C5 on C4 axial | 1.64 |
| 4 | C3-C4-C5-O6 -52°; C4-C5-O6-H26 -58°; C4-C5-C7-C8 -79°; C5-C7-C10-Si11 165°; C7-C10-Si11-C12 167°; C1 on C2 equatorial; C5 on C4 axial | 2.56 |
| 5 | C3-C4-C5-O6 36°; C4-C5-O6-H26 61°; C4-C5-C7-C8 -65°; C5-C7-C10-Si11 62°; C7-C10-Si11-C12 -171° | 2.78 |